**Calculated bond dissociation enthalpy by substituent (gas phase, 298.15 K, ±2 kJ/mol)**

| substituent | molecule | product | bond dissociation enthalpy (kJ/mol) |
| --- | --- | --- | --- |
| trimethylsilyl | CS(=O)C(=O)CCC(=O)[Si](C)(C)C | CS(=O)C(=O)C[CH]C(=O)[Si](C)(C)C + [H] | 379.5 |
| chloromethyl | CS(=O)C(=O)CCC(=O)CCl | CS(=O)C(=O)C[CH]C(=O)CCl + [H] | 383.8 |
| H | CS(=O)C(=O)CCC=O | CS(=O)C(=O)C[CH]C=O + [H] | 388.9 |
| propynyl | CC#CC(=O)CCC(=O)S(C)=O | CC#CC(=O)[CH]CC(=O)S(C)=O + [H] | 391.7 |
| 4-aminophenyl | CS(=O)C(=O)CCC(=O)c1ccc(N)cc1 | CS(=O)C(=O)C[CH]C(=O)c1ccc(N)cc1 + [H] | 394.7 |
| phenoxy | CS(=O)C(=O)CCC(=O)Oc1ccccc1 | CS(=O)C(=O)C[CH]C(=O)Oc1ccccc1 + [H] | 396.0 |